**Calculated bond lengths and angles of CC(=O)c1cccc(C(=O)NCCO)c1 (gas phase, atoms numbered as in the SMILES, hydrogens last)**

{"bond": "C1-C2", "length_angstrom": 1.506}
{"bond": "C2=O3", "length_angstrom": 1.215}
{"bond": "C2-C4", "length_angstrom": 1.496}
{"bond": "C4:C5", "length_angstrom": 1.393}
{"bond": "C5:C6", "length_angstrom": 1.392}
{"bond": "C6:C7", "length_angstrom": 1.387}
{"bond": "C7:C8", "length_angstrom": 1.397}
{"bond": "C8-C9", "length_angstrom": 1.497}
{"bond": "C9=O10", "length_angstrom": 1.227}
{"bond": "C9-N11", "length_angstrom": 1.348}
{"bond": "N11-C12", "length_angstrom": 1.459}
{"bond": "C12-C13", "length_angstrom": 1.525}
{"bond": "C13-O14", "length_angstrom": 1.407}
{"bond": "C8:C15", "length_angstrom": 1.389}
{"bond": "C15:C4", "length_angstrom": 1.396}
{"bond": "C1-H16", "length_angstrom": 1.090}
{"bond": "C1-H17", "length_angstrom": 1.090}
{"bond": "C1-H18", "length_angstrom": 1.085}
{"bond": "C5-H19", "length_angstrom": 1.080}
{"bond": "C6-H20", "length_angstrom": 1.080}
{"bond": "C7-H21", "length_angstrom": 1.080}
{"bond": "N11-H22", "length_angstrom": 1.003}
{"bond": "C12-H23", "length_angstrom": 1.091}
{"bond": "C12-H24", "length_angstrom": 1.089}
{"bond": "C13-H25", "length_angstrom": 1.090}
{"bond": "C13-H26", "length_angstrom": 1.096}
{"bond": "O14-H27", "length_angstrom": 0.968}
{"bond": "C15-H28", "length_angstrom": 1.082}

{"angle": "C1-C2-O3", "value_degrees": 121.2}
{"angle": "C1-C2-C4", "value_degrees": 118.6}
{"angle": "O3-C2-C4", "value_degrees": 120.3}
{"angle": "C2-C4-C5", "value_degrees": 122.6}
{"angle": "C2-C4-C15", "value_degrees": 117.9}
{"angle": "C5-C4-C15", "value_degrees": 119.5}
{"angle": "C4-C5-C6", "value_degrees": 120.1}
{"angle": "C5-C6-C7", "value_degrees": 120.1}
{"angle": "C6-C7-C8", "value_degrees": 120.2}
{"angle": "C7-C8-C9", "value_degrees": 117.3}
{"angle": "C7-C8-C15", "value_degrees": 119.5}
{"angle": "C9-C8-C15", "value_degrees": 123.1}
{"angle": "C8-C9-O10", "value_degrees": 120.8}
{"angle": "C8-C9-N11", "value_degrees": 116.7}